Computed conformers (gas phase, atoms numbered as in the SMILES, hydrogens last, machine-learned potential, ±0.1 kcal/mol)

**C(#C[C@H]1CN[C@]23CCC[C@H]2OO[C@@H]13)C1CCCCCC1**

conformer	shape	relative energy (kcal/mol)
1	differs in other angles	0.00
2	differs in other angles	1.58
3	differs in other angles	1.61
4	differs in other angles	1.63
5	differs in other angles	4.05

**C(#C[C@H]1CN[C@]23CCC[C@@H]2OO[C@H]13)C1CCCCCC1**

conformer	shape	relative energy (kcal/mol)
1	differs in other angles	0.00
2	differs in other angles	0.47
3	differs in other angles	2.60
4	differs in other angles	3.26
5	differs in other angles	3.28

**C(#C[C@H]1CN[C@@]23CCC[C@H]2OO[C@H]13)C1CCCCCC1**

conformer	shape	relative energy (kcal/mol)
1	differs in other angles	0.00
2	differs in other angles	0.95
3	differs in other angles	1.13
4	differs in other angles	1.57
5	differs in other angles	3.13

**C(#C[C@H]1CN[C@@]23CCC[C@H]2OO[C@@H]13)C1CCCCCC1**

conformer	shape	relative energy (kcal/mol)
1	differs in other angles	0.00
2	differs in other angles	0.47
3	differs in other angles	0.47
4	differs in other angles	0.64
5	differs in other angles	0.95

**C(#C[C@H]1CNC[C@H]2OCNC[C@@H]2C1)[C@H]1CCc2cncnc2C1**

conformer	shape	relative energy (kcal/mol)
1	C6 on C7 equatorial; C13 on C12 equatorial	0.00
2	C6 on C7 equatorial; C13 on C12 equatorial	0.04
3	differs in other angles	6.43

**C(#C[C@H]1CNC[C@@H]2OCNC[C@H]2C1)[C@H]1CCc2cncnc2C1**

conformer	shape	relative energy (kcal/mol)
1	C6 on C7 equatorial; C13 on C12 equatorial	0.00
2	C6 on C7 equatorial; C13 on C12 equatorial	0.19
3	differs in other angles	4.48
4	differs in other angles	5.19